**Computed bond dissociation enthalpy by substituent (gas phase, 298.15 K, ±0.6 kcal/mol)**

substituent,molecule,product,bond dissociation enthalpy (kcal/mol)
chloro,COC(=O)CNS(=O)(=O)c1cccc(Cl)c1,[CH2]C(=O)OC + [NH]S(=O)(=O)c1cccc(Cl)c1,84.7
ethynyl,C#Cc1cccc(S(=O)(=O)NCC(=O)OC)c1,C#Cc1cccc(S([NH])(=O)=O)c1 + [CH2]C(=O)OC,86.2
methoxy,COC(=O)CNS(=O)(=O)c1cccc(OC)c1,[CH2]C(=O)OC + COc1cccc(S([NH])(=O)=O)c1,86.5
fluoro,COC(=O)CNS(=O)(=O)c1cccc(F)c1,[CH2]C(=O)OC + [NH]S(=O)(=O)c1cccc(F)c1,86.5
amino,COC(=O)CNS(=O)(=O)c1cccc(N)c1,[CH2]C(=O)OC + [NH]S(=O)(=O)c1cccc(N)c1,86.6
cyano,COC(=O)CNS(=O)(=O)c1cccc(C#N)c1,[CH2]C(=O)OC + N#Cc1cccc(S([NH])(=O)=O)c1,87.3
hydroxy,COC(=O)CNS(=O)(=O)c1cccc(O)c1,[CH2]C(=O)OC + [NH]S(=O)(=O)c1cccc(O)c1,88.7
formyl,COC(=O)CNS(=O)(=O)c1cccc(C=O)c1,[CH2]C(=O)OC + [NH]S(=O)(=O)c1cccc(C=O)c1,89.3

substituent,molecule,product,bond dissociation enthalpy (kcal/mol)
tert-butyl,CC(C)(C)c1cccc2cc(N)[nH]c12,CC(C)(C)c1[c]ccc2cc(N)[nH]c12 + [H],111.3
carbamoyl,NC(=O)c1cccc2cc(N)[nH]c12,NC(=O)c1[c]ccc2cc(N)[nH]c12 + [H],111.4
H,Nc1cc2ccccc2[nH]1,Nc1cc2cc[c]cc2[nH]1 + [H],113.0
methoxycarbonyl,COC(=O)c1cccc2cc(N)[nH]c12,COC(=O)c1[c]ccc2cc(N)[nH]c12 + [H],114.2
carboxy,Nc1cc2cccc(C(=O)O)c2[nH]1,Nc1cc2cc[c]c(C(=O)O)c2[nH]1 + [H],114.3
ethynyl,C#Cc1cccc2cc(N)[nH]c12,C#Cc1[c]ccc2cc(N)[nH]c12 + [H],114.3
methylsulfonyl,CS(=O)(=O)c1cccc2cc(N)[nH]c12,CS(=O)(=O)c1[c]ccc2cc(N)[nH]c12 + [H],114.7
fluoro,Nc1cc2cccc(F)c2[nH]1,Nc1cc2cc[c]c(F)c2[nH]1 + [H],115.4

substituent,molecule,product,bond dissociation enthalpy (kcal/mol)
4-cyanophenyl,N#Cc1ccc(C(O)CC(=O)CCN)cc1,N#Cc1ccc([CH]CC(=O)CCN)cc1 + [OH],85.1
methylthio,CSC(O)CC(=O)CCN,CS[CH]CC(=O)CCN + [OH],92.6
H,NCCC(=O)CCO,[CH2]CC(=O)CCN + [OH],96.2
benzyl,NCCC(=O)CC(O)Cc1ccccc1,NCCC(=O)C[CH]Cc1ccccc1 + [OH],96.7
cyclobutyl,NCCC(=O)CC(O)C1CCC1,NCCC(=O)C[CH]C1CCC1 + [OH],97.7
trifluoromethoxy,NCCC(=O)CC(O)OC(F)(F)F,NCCC(=O)C[CH]OC(F)(F)F + [OH],101.9